## Effects of one substituent, computed (isolated molecules, 298.15 K, ±0.5 kcal/mol)

### Bond dissociation enthalpy

substituent: molecule | product | bond dissociation enthalpy (kcal/mol)
- mercapto: O=[N+]([O-])c1ccc(S)[nH]1 | O=[N+]([O-])C1=CC=C(S)[N]1 + [H] | 90.0
- benzyl: O=[N+]([O-])c1ccc(Cc2ccccc2)[nH]1 | O=[N+]([O-])C1=CC=C(Cc2ccccc2)[N]1 + [H] | 96.7
- methylsulfinyl: CS(=O)c1ccc([N+](=O)[O-])[nH]1 | CS(=O)C1=CC=C([N+](=O)[O-])[N]1 + [H] | 97.5
- trifluoromethyl: O=[N+]([O-])c1ccc(C(F)(F)F)[nH]1 | O=[N+]([O-])C1=CC=C(C(F)(F)F)[N]1 + [H] | 101.4
- formyl: O=Cc1ccc([N+](=O)[O-])[nH]1 | O=CC1=CC=C([N+](=O)[O-])[N]1 + [H] | 101.9

### Deprotonation enthalpy

substituent: molecule | product | deprotonation enthalpy (kcal/mol)
- formyl: NC(CS)CC=O | NC([CH-]C=O)CS | 354.0
- acetyl: CC(=O)CC(N)CS | CC(=O)[CH-]C(N)CS | 358.0
- methylsulfonyl: CS(=O)(=O)CC(N)CS | CS(=O)(=O)[CH-]C(N)CS | 359.8
- methoxycarbonyl: COC(=O)CC(N)CS | COC(=O)[CH-]C(N)CS | 365.0
- carbamoyl: NC(=O)CC(N)CS | NC(=O)[CH-]C(N)CS | 367.8

### Hydrogenation of the C=C bond with [H][H]

substituent: molecule | product | reaction enthalpy (kcal/mol)
- cyano: C=CC(CO)OC(=O)CC#N | CCC(CO)OC(=O)CC#N | -32.1
- H: C=CC(CO)OC(C)=O | CCC(CO)OC(C)=O | -32.0
- ethyl: C=CC(CO)OC(=O)CCC | CCCC(=O)OC(CC)CO | -31.8
- bromo: C=CC(CO)OC(=O)CBr | CCC(CO)OC(=O)CBr | -31.6
- dihydroxyboryl: C=CC(CO)OC(=O)CB(O)O | CCC(CO)OC(=O)CB(O)O | -30.0